**Reaction enthalpies from bond strengths, calculated (gas phase, 298.15 K, bond dissociation enthalpies in kJ/mol, ±1.9 kJ/mol)**

O=C(CCl)OCCl + O (water) → O=C(CO)OCCl + Cl (hydrogen chloride): ΔH 3.1 kJ/mol
  broken: C-Cl in O=C(CCl)OCCl 314.9, O-H in O (water) 496.4
  formed: C-O in O=C(CO)OCCl 377.1, Cl-H in Cl (hydrogen chloride) 431.1